Conformers (calculated, gas phase, atoms numbered as in the SMILES, hydrogens last, ±0.004 eV)

COC(=O)[C@]1(C(C)=O)CCC[C@H]2CS[C@H](Cl)[C@H]21:

{"conformer": "1", "shape": "C1-O2-C3-O4 0°; O2-C3-C5-C6 68°; C3-C5-C6-C7 38°; C3 on C5 axial; C6 on C5 equatorial; C13 on C12 equatorial; C15 on C17 axial", "energy_above_the_lowest_ev": 0.000}
{"conformer": "2", "shape": "C1-O2-C3-O4 -1°; O2-C3-C5-C6 -104°; C3-C5-C6-C7 39°; C3 on C5 axial; C6 on C5 equatorial; C13 on C12 equatorial; C15 on C17 axial", "energy_above_the_lowest_ev": 0.063}
{"conformer": "3", "shape": "C1-O2-C3-O4 -5°; O2-C3-C5-C6 -97°; C3-C5-C6-C7 -141°; C3 on C5 axial; C6 on C5 equatorial; C13 on C12 equatorial; C15 on C17 axial", "energy_above_the_lowest_ev": 0.159}
{"conformer": "4", "shape": "C1-O2-C3-O4 3°; O2-C3-C5-C6 -42°; C3-C5-C6-C7 -56°; C3 on C5 equatorial; C6 on C5 axial; C13 on C12 axial; C15 on C17 equatorial", "energy_above_the_lowest_ev": 0.236}
{"conformer": "5", "shape": "C1-O2-C3-O4 -4°; O2-C3-C5-C6 160°; C3-C5-C6-C7 -63°; C3 on C5 equatorial; C6 on C5 axial; C13 on C12 axial; C15 on C17 equatorial", "energy_above_the_lowest_ev": 0.271}

COC(=O)[C@]1(C(C)=O)CCC[C@@H]2CS[C@H](Cl)[C@H]21:

{"conformer": "1", "shape": "C1-O2-C3-O4 5°; O2-C3-C5-C6 -31°; C3-C5-C6-C7 -65°; C3 on C5 equatorial; C6 on C5 axial; C13 on C12 equatorial; C15 on C17 equatorial", "energy_above_the_lowest_ev": 0.000}
{"conformer": "2", "shape": "C1-O2-C3-O4 -5°; O2-C3-C5-C6 167°; C3-C5-C6-C7 -69°; C3 on C5 equatorial; C6 on C5 axial; C13 on C12 equatorial; C15 on C17 equatorial", "energy_above_the_lowest_ev": 0.033}

COC(=O)[C@]1(C(C)=O)CCOC[C@H]1/C=C/C1CCCCCCC1:

{"conformer": "1", "shape": "C1-O2-C3-O4 0°; O2-C3-C5-C6 70°; C3-C5-C6-C7 51°; C12-C13-C14-C15 -117°; C14-C15-C16-C17 -117°; C3 on C5 axial; C6 on C5 equatorial; C14 on C13 axial", "energy_above_the_lowest_ev": 0.000}
{"conformer": "2", "shape": "C1-O2-C3-O4 4°; O2-C3-C5-C6 -27°; C3-C5-C6-C7 -62°; C12-C13-C14-C15 -116°; C14-C15-C16-C17 -117°; C3 on C5 equatorial; C6 on C5 axial; C14 on C13 equatorial", "energy_above_the_lowest_ev": 0.022}
{"conformer": "3", "shape": "C1-O2-C3-O4 -1°; O2-C3-C5-C6 -88°; C3-C5-C6-C7 55°; C12-C13-C14-C15 -123°; C14-C15-C16-C17 -123°; C3 on C5 axial; C6 on C5 equatorial; C14 on C13 axial", "energy_above_the_lowest_ev": 0.068}
{"conformer": "4", "shape": "C1-O2-C3-O4 -3°; O2-C3-C5-C6 -95°; C3-C5-C6-C7 -126°; C12-C13-C14-C15 -137°; C14-C15-C16-C17 -120°; C3 on C5 axial; C6 on C5 equatorial; C14 on C13 axial", "energy_above_the_lowest_ev": 0.072}
{"conformer": "5", "shape": "C1-O2-C3-O4 0°; O2-C3-C5-C6 73°; C3-C5-C6-C7 52°; C12-C13-C14-C15 17°; C14-C15-C16-C17 -115°; C3 on C5 axial; C6 on C5 equatorial; C14 on C13 axial", "energy_above_the_lowest_ev": 0.079}

COC(=O)[C@]1(C(C)=O)CCOC[C@H]1/C=C\C1CCCCCCC1:

{"conformer": "1", "shape": "C1-O2-C3-O4 1°; O2-C3-C5-C6 -22°; C3-C5-C6-C7 -64°; C12-C13-C14-C15 -127°; C14-C15-C16-C17 -136°; C3 on C5 equatorial; C6 on C5 axial; C14 on C13 equatorial", "energy_above_the_lowest_ev": 0.000}
{"conformer": "2", "shape": "C1-O2-C3-O4 4°; O2-C3-C5-C6 -22°; C3-C5-C6-C7 -72°; C12-C13-C14-C15 -116°; C14-C15-C16-C17 130°", "energy_above_the_lowest_ev": 0.118}
{"conformer": "3", "shape": "C1-O2-C3-O4 1°; O2-C3-C5-C6 -94°; C3-C5-C6-C7 -127°; C12-C13-C14-C15 -132°; C14-C15-C16-C17 -135°", "energy_above_the_lowest_ev": 0.130}
{"conformer": "4", "shape": "C1-O2-C3-O4 4°; O2-C3-C5-C6 57°; C3-C5-C6-C7 -143°; C12-C13-C14-C15 -118°; C14-C15-C16-C17 112°; C3 on C5 equatorial; C6 on C5 axial; C14 on C13 equatorial", "energy_above_the_lowest_ev": 0.142}
{"conformer": "5", "shape": "C1-O2-C3-O4 -3°; O2-C3-C5-C6 -178°; C3-C5-C6-C7 -81°; C12-C13-C14-C15 -104°; C14-C15-C16-C17 133°", "energy_above_the_lowest_ev": 0.159}

COC(=O)[C@]1(C(C)=O)CCOC[C@@H]1/C=C/C1CCCCCCC1:

{"conformer": "1", "shape": "C1-O2-C3-O4 2°; O2-C3-C5-C6 -60°; C3-C5-C6-C7 -64°; C12-C13-C14-C15 -17°; C14-C15-C16-C17 -1°; C3 on C5 equatorial; C6 on C5 axial; C14 on C13 axial", "energy_above_the_lowest_ev": 0.000}
{"conformer": "2", "shape": "C1-O2-C3-O4 1°; O2-C3-C5-C6 -61°; C3-C5-C6-C7 -64°; C12-C13-C14-C15 -13°; C14-C15-C16-C17 122°; C3 on C5 equatorial; C6 on C5 axial; C14 on C13 axial", "energy_above_the_lowest_ev": 0.022}
{"conformer": "3", "shape": "C1-O2-C3-O4 2°; O2-C3-C5-C6 -52°; C3-C5-C6-C7 -62°; C12-C13-C14-C15 130°; C14-C15-C16-C17 -122°; C3 on C5 equatorial; C6 on C5 axial; C14 on C13 axial", "energy_above_the_lowest_ev": 0.026}
{"conformer": "4", "shape": "C1-O2-C3-O4 0°; O2-C3-C5-C6 113°; C3-C5-C6-C7 77°; C12-C13-C14-C15 -14°; C14-C15-C16-C17 -4°; C3 on C5 equatorial; C6 on C5 axial; C14 on C13 axial", "energy_above_the_lowest_ev": 0.048}
{"conformer": "5", "shape": "C1-O2-C3-O4 -3°; O2-C3-C5-C6 127°; C3-C5-C6-C7 -49°; C12-C13-C14-C15 -24°; C14-C15-C16-C17 105°; C3 on C5 equatorial; C6 on C5 axial; C14 on C13 axial", "energy_above_the_lowest_ev": 0.083}

COC(=O)[C@]1(C(C)=O)CCOC[C@@H]1/C=C\C1CCCCCCC1:

{"conformer": "1", "shape": "C1-O2-C3-O4 2°; O2-C3-C5-C6 -60°; C3-C5-C6-C7 -63°; C12-C13-C14-C15 121°; C14-C15-C16-C17 142°; C3 on C5 equatorial; C6 on C5 axial; C14 on C13 axial", "energy_above_the_lowest_ev": 0.000}
{"conformer": "2", "shape": "C1-O2-C3-O4 1°; O2-C3-C5-C6 68°; C3-C5-C6-C7 22°; C12-C13-C14-C15 122°; C14-C15-C16-C17 134°; C3 on C5 axial; C6 on C5 equatorial; C14 on C13 equatorial", "energy_above_the_lowest_ev": 0.039}
{"conformer": "3", "shape": "C1-O2-C3-O4 -4°; O2-C3-C5-C6 131°; C3-C5-C6-C7 -49°; C12-C13-C14-C15 128°; C14-C15-C16-C17 132°; C3 on C5 equatorial; C6 on C5 axial; C14 on C13 axial", "energy_above_the_lowest_ev": 0.045}
{"conformer": "4", "shape": "C1-O2-C3-O4 0°; O2-C3-C5-C6 145°; C3-C5-C6-C7 -43°; C12-C13-C14-C15 115°; C14-C15-C16-C17 134°; C3 on C5 axial; C6 on C5 equatorial; C14 on C13 equatorial", "energy_above_the_lowest_ev": 0.152}
{"conformer": "5", "shape": "C1-O2-C3-O4 -1°; O2-C3-C5-C6 84°; C3-C5-C6-C7 15°; C12-C13-C14-C15 130°; C14-C15-C16-C17 129°", "energy_above_the_lowest_ev": 0.182}